Calculated bond dissociation enthalpy by substituent (gas phase, 298.15 K, from a machine-learned potential, ±0.02 eV)

{"substituent": "trimethylsilyl", "molecule": "C[Si](C)(C)c1ccnc(O)c1", "product": "C[Si](C)(C)c1[c]c(O)ncc1 + [H]", "bond_dissociation_enthalpy_ev": 4.889}
{"substituent": "methyl", "molecule": "Cc1ccnc(O)c1", "product": "Cc1[c]c(O)ncc1 + [H]", "bond_dissociation_enthalpy_ev": 4.978}
{"substituent": "4-pyridyl", "molecule": "Oc1cc(-c2ccncc2)ccn1", "product": "Oc1[c]c(-c2ccncc2)ccn1 + [H]", "bond_dissociation_enthalpy_ev": 4.982}
{"substituent": "amino", "molecule": "Nc1ccnc(O)c1", "product": "Nc1[c]c(O)ncc1 + [H]", "bond_dissociation_enthalpy_ev": 5.013}
{"substituent": "bromo", "molecule": "Oc1cc(Br)ccn1", "product": "Oc1[c]c(Br)ccn1 + [H]", "bond_dissociation_enthalpy_ev": 5.035}